# Heats of reaction (calculated, gas phase, 298.15 K, ±0.6 kcal/mol)

{"reaction": "CC(=O)Oc1cc(C(C)C)no1 -> CC(=O)Oc1cc(C2CC2)no1 + [H][H] (hydrogen)", "heat_of_reaction_kcal_per_mol": 37.2}
{"reaction": "CCCc1cc(OC(C)=O)on1 -> CC(=O)Oc1cc(C2CC2)no1 + [H][H] (hydrogen)", "heat_of_reaction_kcal_per_mol": 35.9}
{"reaction": "CC (ethane) + O=COc1cc(C2CC2)no1 -> CC(=O)Oc1cc(C2CC2)no1 + C (methane)", "heat_of_reaction_kcal_per_mol": -10.9}
{"reaction": "CC(=O)Oc1cc(C2CC2Cl)no1 + Cl (hydrogen chloride) -> CC(=O)Oc1cc(C2CC2)no1 + ClCl (chlorine)", "heat_of_reaction_kcal_per_mol": 27.6}
{"reaction": "CC(C)CCCCS -> SCCCCC1CC1 + [H][H] (hydrogen)", "heat_of_reaction_kcal_per_mol": 37.5}
{"reaction": "CC1CC1 (methylcyclopropane) + CCCCS -> SCCCCC1CC1 + C (methane)", "heat_of_reaction_kcal_per_mol": -2.8}
{"reaction": "CCCC1CC1 + CCS -> SCCCCC1CC1 + C (methane)", "heat_of_reaction_kcal_per_mol": -2.7}
{"reaction": "SCCC(Cl)CC1CC1 + Cl (hydrogen chloride) -> SCCCCC1CC1 + ClCl (chlorine)", "heat_of_reaction_kcal_per_mol": 32.2}